**Geometry (calculated, gas phase, Å, at the energy minimum)**

O=C=C(CCc1ccccc1)CC(=O)O, C12H12O3

Rotational constants (GHz): 0.753, 0.471, 0.368

27
C12H12O3
C -0.0225 -1.9993 0.5661
H -2.0237 -1.8602 -0.2274
H 1.0038 -1.9751 0.1984
H -2.3264 2.6864 -1.2380
O 2.6045 1.4797 1.6131
C -1.5850 1.9232 -1.4289
H 3.5597 1.3514 1.5605
C 0.3074 -0.0475 -1.9137
H -0.2718 3.2404 -2.5021
C -0.1245 -1.0089 1.7078
C -0.7955 -1.3518 2.7857
C 0.5514 0.3351 1.6821
C -1.0014 -1.7390 -0.5880
O 2.7174 -0.7565 1.5601
H 0.3016 0.9230 2.5660
H -0.1877 -3.0083 0.9455
C 2.0572 0.2461 1.6151
C 0.5127 1.2428 -2.3865
H 0.2301 0.9314 0.8259
H 1.0494 -0.8134 -2.1039
C -1.7849 0.6291 -0.9563
H -2.6778 0.3928 -0.3916
H -0.8337 -2.4988 -1.3549
C -0.4320 2.2351 -2.1396
C -0.8391 -0.3682 -1.1837
H 1.4082 1.4753 -2.9454
O -1.3975 -1.6648 3.7338

N#CCC1=CCC[C@@H]1N, C7H10N2

Rotational constants (GHz): 2.906, 1.128, 0.847

19
C7H10N2
N -3.2314 1.2271 2.0756
H 0.6888 -0.9692 -1.9791
H 1.7598 0.0539 0.6471
C -0.9946 -0.0921 1.7525
C -0.3534 0.2013 0.4305
N 1.0070 -1.8493 0.4632
H -0.3096 0.1646 2.5635
C 0.2130 1.1118 -1.6612
C 1.0978 -0.1224 -1.4240
C -2.2447 0.6391 1.9456
H -1.1852 -1.1608 1.8496
H 2.1310 0.0150 -1.7386
H -1.6563 1.6511 -0.4555
C -0.7631 1.0450 -0.5174
H 1.9428 -2.2181 0.3633
H 0.7926 2.0366 -1.6054
H -0.2729 1.1016 -2.6362
H 0.4114 -2.3919 -0.1512
C 0.9669 -0.4434 0.0776

NNc1cc[nH]c1OC(=O)[C@@H]1SCC[C@@H]2C[C@@H]3CCCC[C@H]3C[C@@H]21, C18H27N3O2S

Rotational constants (GHz): 0.308, 0.195, 0.149

51
C18H27N3O2S
C 2.2014 0.1270 -1.0962
C 1.4851 1.1465 -2.0105
H -1.5824 -2.7055 3.1121
C -0.7525 -0.7127 2.9799
H 0.9549 -1.4772 -3.3524
H -0.0954 -1.6973 -1.3110
O -0.5053 1.9733 -1.1086
H -4.3547 2.5421 1.2868
H -0.5084 3.0606 1.2408
H 1.3709 -0.3662 2.9621
C 1.9211 0.3620 0.3948
H 1.8976 1.4365 0.5983
H -2.4668 3.4695 3.1247
C 0.8241 -2.0450 -0.8339
C -1.8080 1.9092 -0.6753
C 2.0259 -1.3577 -1.4835
H 0.4189 1.0636 2.5922
C 1.9834 -1.5736 -3.0014
H 1.6069 -2.2066 1.1614
C -3.9984 1.5757 -0.6425
C -2.2623 2.4584 0.4964
N -1.4935 3.1809 1.4257
N -2.8628 1.4048 -1.3866
H 2.3131 -2.5906 -3.2255
H 3.2555 0.3688 -1.2566
H -1.4009 -2.1601 0.7060
H 3.8628 -0.5593 -3.3724
C -3.6690 2.2377 0.5160
H 2.7698 -0.0392 0.9592
H -2.7447 0.8259 -2.1979
C 2.8429 -0.5788 -3.7580
H 0.8911 -3.1178 -1.0390
H -0.2235 0.0859 0.4215
C -0.5130 -2.5082 1.2457
C -0.6847 -2.2159 2.7318
H -4.9446 1.2043 -0.9900
H -2.0512 1.9075 2.8830
H 2.8892 -0.8219 -4.8183
S 2.1343 1.0917 -3.7074
H 2.9255 -1.8510 -1.0972
H -1.6437 -0.3151 2.4810
C -0.0215 1.0416 -1.9701
N -1.7250 2.8663 2.7978
H -0.4395 -3.5841 1.0708
C 0.6621 -0.3052 0.9372
O -0.7182 0.2696 -2.5742
H -0.8594 -0.5026 4.0453
C 0.7109 -1.8076 0.6644
H 0.1636 -2.6327 3.2834
H 1.7348 2.1373 -1.6338
C 0.4834 -0.0146 2.4239

NNc1cc[nH]c1OC(=O)[C@@H]1SCC[C@@H]2C[C@@H]3CCCC[C@H]3C[C@H]21, C18H27N3O2S

Rotational constants (GHz): 0.521, 0.106, 0.098

51
C18H27N3O2S
C -2.2927 -2.9593 3.9412
O 1.9263 0.3180 -1.3393
C -1.6478 -0.5570 4.3066
H -3.3877 -2.4232 2.1664
H -2.1235 -3.6101 1.8845
C -0.8041 0.8389 2.3716
H -2.9923 -3.7475 4.2234
H -0.3978 -1.8787 2.2777
C -1.4230 -1.5757 2.0212
C -0.2775 2.6961 -1.0330
C 3.7448 -0.5730 -5.3783
H 2.3327 3.0472 -4.2443
H 4.5365 1.4575 -5.4932
N 3.3336 2.7299 -2.5649
H 0.4902 -0.4602 0.4458
H -0.8699 3.6096 -1.0679
C 2.0842 -0.1044 -3.9736
H 4.3454 -1.1916 -6.0190
H -1.2029 -2.2361 -0.0174
N 2.6862 -1.1006 -4.6767
H 1.0259 1.9621 0.5252
C 0.9422 0.0009 -1.9472
O 0.9525 -0.3807 -3.2605
H 0.2298 0.5920 2.6405
C -0.5208 -0.1906 0.1218
H 3.1549 2.1364 -1.7633
H -2.4864 -1.8741 5.8010
H -1.0619 1.7516 2.9162
H -2.7563 -0.0036 2.5649
N 2.3996 2.2992 -3.5707
H 2.3718 -2.0517 -4.6987
H -1.9366 1.3287 0.6338
H -2.4883 -1.0567 0.2204
S -1.2610 1.5092 -1.9927
C -1.4665 -1.3193 0.5190
C -0.8937 1.0920 0.8717
H -1.8850 0.3592 4.8523
C -2.5807 -1.6864 4.7304
C -0.4646 -0.0153 -1.4084
C -0.0199 2.2561 0.4218
H 0.6527 2.8807 -1.5678
H -1.2907 -3.3188 4.1943
H -0.1815 3.1092 1.0829
H -0.6163 -0.8207 4.5647
C -1.7245 -0.2965 2.8061
H -3.6161 -1.3809 4.5516
C 2.7422 1.0759 -4.1984
H 4.2788 2.5081 -2.8683
C 3.8124 0.7664 -5.0962
C -2.3637 -2.7004 2.4402
H -1.0089 -0.8118 -1.9172

Nc1ccc(-c2nccc(C3CCC3)n2)cc1, C14H15N3

Rotational constants (GHz): 0.906, 0.253, 0.204

32
C14H15N3
C -1.8941 0.5699 2.4140
H -3.4366 1.7837 -1.8231
N 4.0716 -1.5444 -3.5259
C -1.8233 0.7129 0.9296
C 2.7852 -1.1285 -1.5137
H 4.2762 -1.1358 -4.4218
H -2.8434 0.9614 2.7812
H 2.0099 -0.3884 -4.7264
C 1.6315 -0.6695 -0.8999
C 0.7551 -0.0066 -3.0337
H -2.4585 -1.4541 3.2645
C -0.7173 1.1151 3.2621
H 0.2035 1.0537 2.6850
C 1.9064 -0.4644 -3.6516
N -1.5745 0.9201 -1.7896
H -0.0394 0.4322 -3.6185
H 0.0269 -0.5682 4.5834
C -0.6299 0.3901 -0.9970
H -0.8235 2.1105 3.6871
C 2.9392 -1.0302 -2.8992
C -2.6749 1.3554 -1.1831
H 1.5186 -0.7465 0.1714
C -2.8579 1.2753 0.1883
H 4.8895 -1.5934 -2.9427
C -0.8758 -0.1077 4.1901
C 0.5985 -0.1015 -1.6489
C -1.6050 -0.8213 3.0324
H -1.5559 0.1060 5.0133
N -0.7125 0.2725 0.3337
H -0.9039 -1.3609 2.3984
H 3.5746 -1.5711 -0.9199
H -3.7605 1.6336 0.6605